Calculated positions (Å) and forces (eV/Å, ±0.009), a distorted molecule. Atoms in the order of the SMILES, hydrogens last

CO/C(COC(F)(F)F)=N/CC(F)(F)F

Energy above the relaxed shape: 1.219 eV

atom x y z Fx Fy Fz
C1 0.591 -3.104 0.013 -0.059 0.182 -0.110
O2 0.082 -2.107 -0.878 -0.130 -1.093 -0.909
C3 0.001 -0.872 -0.366 -4.719 -2.501 -13.943
C4 -0.606 0.073 -1.372 -0.202 -0.137 -0.559
O5 0.330 1.143 -1.559 0.022 0.020 0.051
C6 -0.121 2.150 -2.323 0.013 -0.080 -0.032
F7 -0.471 1.744 -3.546 0.003 0.021 0.011
F8 -1.196 2.744 -1.793 -0.015 0.027 0.017
F9 0.840 3.045 -2.434 0.003 0.019 0.002
N10 0.343 -0.643 0.666 5.111 5.479 16.978
C11 0.241 0.723 1.330 -0.112 -1.225 -1.261
C12 -0.048 0.639 2.810 -0.029 -0.487 -0.110
F13 -1.186 -0.019 3.054 0.005 0.010 0.008
F14 -0.182 1.871 3.318 0.049 -0.061 -0.145
F15 0.923 0.028 3.485 0.014 0.003 0.001
H16 0.563 -4.030 -0.550 0.008 -0.002 0.011
H17 1.607 -2.858 0.310 0.006 -0.038 0.014
H18 -0.032 -3.168 0.901 0.008 -0.034 0.023
H19 -1.549 0.468 -0.995 -0.014 0.000 0.004
H20 -0.773 -0.448 -2.310 -0.022 0.081 -0.029
H21 1.168 1.284 1.214 0.000 -0.220 -0.115
H22 -0.569 1.305 0.883 0.062 0.038 0.092

Bond to hydrogen, length, relaxed length, force on H away from its neighbour:
C1–H16 1.084 1.084 -0.004
C1–H17 1.087 1.087 0.001
C1–H18 1.087 1.087 0.016
C4–H19 1.090 1.090 0.013
C4–H20 1.086 1.086 -0.010
C11–H21 1.090 1.090 -0.101
C11–H22 1.093 1.093 -0.063